Geometry of F[C@H](Cl)c1ccccc1, C7H6ClF, computed (isolated molecules, Å, at the energy minimum)

15
C7H6ClF
F 1.4738 2.5777 0.0110
C 0.8218 1.8032 -0.8998
Cl -0.5000 2.7781 -1.6012
C 0.2890 0.5556 -0.2691
C 0.1190 0.4702 1.1080
C -0.3897 -0.6971 1.6673
C -0.7290 -1.7728 0.8555
C -0.5565 -1.6848 -0.5225
C -0.0463 -0.5224 -1.0841
H 1.5044 1.5962 -1.7191
H 0.3871 1.3076 1.7344
H -0.5203 -0.7646 2.7377
H -1.1247 -2.6777 1.2936
H -0.8140 -2.5209 -1.1563
H 0.0854 -0.4484 -2.1556

Rotational constants (GHz): 2.835, 0.896, 0.773